Relaxed molecules, calculated positions (Å). Atoms in the order of the SMILES, hydrogens last

C=C/C=N/OC(=O)CC(C)(C)C:

Angles: C1–C2–C3 122°, C2–C3–N4 119°, C3–N4–O5 109°, N4–O5–C6 113°, O5–C6–O7 124°, O5–C6–C8 109°, O7–C6–C8 127°, C6–C8–C9 113°, C8–C9–C10 110°, C8–C9–C11 107°, C8–C9–C12 111°, C10–C9–C11 109°, C10–C9–C12 110°, C11–C9–C12 109°

C3=N4 E: C2 and O5 on opposite sides

atom x y z
C1 4.668 0.986 2.922
C2 3.362 1.247 2.804
C3 2.483 0.415 2.006
N4 1.242 0.718 1.936
O5 0.596 -0.228 1.113
C6 -0.752 0.012 0.985
O7 -1.334 0.903 1.528
C8 -1.344 -1.002 0.045
C9 -1.606 -0.434 -1.365
C10 -0.322 0.154 -1.946
C11 -2.076 -1.592 -2.242
C12 -2.691 0.639 -1.319
H13 5.115 0.139 2.418
H14 5.313 1.609 3.520
H15 2.906 2.091 3.305
H16 2.885 -0.449 1.481
H17 -2.289 -1.332 0.478
H18 -0.672 -1.856 -0.029
H19 -0.493 0.487 -2.971
H20 0.020 1.013 -1.369
H21 0.479 -0.587 -1.958
H22 -2.294 -1.240 -3.251
H23 -1.312 -2.367 -2.312
H24 -2.984 -2.043 -1.839
H25 -3.623 0.231 -0.926
H26 -2.400 1.476 -0.688
H27 -2.883 1.015 -2.325

CC(C)/C=N\OC(=O)CC(N)=O:

Angles: C1–C2–C3 111°, C1–C2–C4 110°, C3–C2–C4 110°, C2–C4–N5 129°, C4–N5–O6 109°, N5–O6–C7 112°, O6–C7–O8 125°, O6–C7–C9 109°, O8–C7–C9 126°, C7–C9–C10 116°, C9–C10–N11 116°, C9–C10–O12 120°, N11–C10–O12 124°

C4=N5 Z: C2 and O6 on the same side

atom x y z
C1 0.892 -2.294 0.861
C2 1.839 -1.316 0.164
C3 3.248 -1.887 0.067
C4 1.863 -0.018 0.916
N5 1.046 0.959 0.857
O6 0.027 0.658 -0.100
C7 -0.900 1.644 -0.191
O8 -0.905 2.648 0.461
C9 -1.901 1.274 -1.257
C10 -3.366 1.541 -0.928
N11 -3.619 2.640 -0.186
O12 -4.229 0.813 -1.379
H13 0.868 -3.238 0.317
H14 1.232 -2.499 1.877
H15 -0.119 -1.896 0.910
H16 1.456 -1.116 -0.837
H17 3.927 -1.196 -0.431
H18 3.647 -2.096 1.061
H19 3.241 -2.820 -0.493
H20 2.656 0.156 1.638
H21 -1.657 1.874 -2.138
H22 -1.811 0.229 -1.531
H23 -2.861 3.127 0.262
H24 -4.572 2.812 0.077

CC(=O)/C=N\C(=O)CC(C)C:

Angles: C1–C2–O3 124°, C1–C2–C4 116°, O3–C2–C4 120°, C2–C4–N5 124°, C4–N5–C6 123°, N5–C6–O7 120°, N5–C6–C8 113°, O7–C6–C8 126°, C6–C8–C9 114°, C8–C9–C10 110°, C8–C9–C11 111°, C10–C9–C11 111°

C4=N5 Z: C2 and C6 on the same side

atom x y z
C1 1.323 -2.146 -3.176
C2 0.866 -1.518 -1.894
O3 0.642 -0.336 -1.765
C4 0.703 -2.447 -0.711
N5 0.018 -2.172 0.318
C6 -0.751 -0.984 0.431
O7 -1.862 -0.933 -0.035
C8 -0.133 0.047 1.339
C9 -0.906 1.358 1.392
C10 -0.397 2.210 2.549
C11 -0.799 2.117 0.076
H12 0.634 -2.943 -3.460
H13 2.303 -2.603 -3.034
H14 1.374 -1.397 -3.960
H15 1.210 -3.409 -0.754
H16 0.899 0.215 1.018
H17 -0.078 -0.411 2.331
H18 -1.956 1.114 1.568
H19 -0.499 1.691 3.503
H20 0.657 2.457 2.410
H21 -0.951 3.146 2.613
H22 -1.362 3.050 0.127
H23 -1.180 1.528 -0.754
H24 0.244 2.364 -0.134

C[Si](C)(C)COC(=O)CC(F)(F)F:

Angles: C1–Si2–C3 110°, C1–Si2–C4 111°, C1–Si2–C5 108°, C3–Si2–C4 111°, C3–Si2–C5 110°, C4–Si2–C5 106°, Si2–C5–O6 111°, C5–O6–C7 116°, O6–C7–O8 125°, O6–C7–C9 111°, O8–C7–C9 124°, C7–C9–C10 112°, C9–C10–F11 112°, C9–C10–F12 110°, C9–C10–F13 112°, F11–C10–F12 108°, F11–C10–F13 107°, F12–C10–F13 107°

atom x y z
C1 2.053 0.840 -1.026
Si2 1.047 1.042 0.531
C3 -0.593 1.834 0.145
C4 1.980 2.025 1.814
C5 0.773 -0.682 1.270
O6 0.082 -1.547 0.326
C7 -1.247 -1.583 0.429
O8 -1.897 -1.021 1.270
C9 -1.842 -2.433 -0.672
C10 -2.141 -1.614 -1.903
F11 -3.003 -0.628 -1.652
F12 -2.676 -2.383 -2.857
F13 -1.038 -1.054 -2.413
H14 2.241 1.805 -1.499
H15 3.018 0.375 -0.820
H16 1.523 0.213 -1.743
H17 -1.136 1.281 -0.623
H18 -0.440 2.849 -0.227
H19 -1.228 1.884 1.029
H20 1.404 2.121 2.735
H21 2.934 1.556 2.061
H22 2.191 3.031 1.450
H23 0.208 -0.649 2.201
H24 1.723 -1.182 1.456
H25 -1.155 -3.222 -0.963
H26 -2.779 -2.856 -0.322

O=C(O)C/C=C/[C@H]1C[C@@H]1F:

Angles: O1–C2–O3 123°, O1–C2–C4 126°, O3–C2–C4 111°, C2–C4–C5 112°, C4–C5–C6 123°, C5–C6–C7 125°, C6–C7–C8 122°, C6–C7–C9 120°, C8–C7–C9 59°, C7–C8–C9 60°, C7–C9–C8 61°, C7–C9–F10 118°, C8–C9–F10 117°

C5=C6 E: C4 and C7 on opposite sides

atom x y z
O1 -2.408 -1.676 -0.404
C2 -1.451 -2.310 -0.760
O3 -1.477 -3.651 -0.907
C4 -0.101 -1.746 -1.120
C5 0.045 -0.316 -0.715
C6 1.065 0.141 0.010
C7 1.231 1.543 0.453
C8 0.077 2.525 0.467
C9 0.619 1.987 1.740
F10 1.345 2.838 2.526
H11 -2.374 -3.930 -0.683
H12 -0.006 -1.858 -2.204
H13 0.672 -2.374 -0.677
H14 -0.735 0.359 -1.044
H15 1.838 -0.552 0.330
H16 2.199 1.987 0.267
H17 0.320 3.551 0.242
H18 -0.902 2.195 0.155
H19 0.041 1.287 2.327

CC(=O)CCC#CF:

Angles: C1–C2–O3 122°, C1–C2–C4 116°, O3–C2–C4 122°, C2–C4–C5 113°, C4–C5–C6 112°, C5–C6–C7 179°, C6–C7–F8 179°

atom x y z
C1 1.650 -0.446 -1.958
C2 1.301 -0.363 -0.494
O3 2.107 -0.611 0.375
C4 -0.118 0.046 -0.165
C5 -0.380 0.087 1.335
C6 -1.761 0.472 1.633
C7 -2.895 0.794 1.847
F8 -4.105 1.139 2.096
H9 2.686 -0.746 -2.073
H10 0.998 -1.165 -2.455
H11 1.488 0.520 -2.435
H12 -0.802 -0.648 -0.659
H13 -0.310 1.022 -0.618
H14 0.308 0.787 1.806
H15 -0.165 -0.888 1.769

C[C@H](C[N+](=O)[O-])OC(=O)Cc1ccc(C#N)cc1:

Angles: C1–C2–C3 111°, C1–C2–O7 111°, C3–C2–O7 105°, C2–C3–N4 110°, C3–N4–O5 117°, C3–N4–O6 118°, O5–N4–O6 126°, C2–O7–C8 116°, O7–C8–O9 124°, O7–C8–C10 110°, O9–C8–C10 125°, C8–C10–C11 111°, C10–C11–C12 120°, C10–C11–C18 121°, C12–C11–C18 119°, C11–C12–C13 121°, C12–C13–C14 120°, C13–C14–C15 120°, C13–C14–C17 120°, C15–C14–C17 120°, C14–C15–N16 180°, C14–C17–C18 120°, C11–C18–C17 121°

C2 [C@H]: H22, C3, O7 anticlockwise seen from C1

atom x y z
C1 2.264 -0.501 -1.632
C2 1.416 -1.685 -1.224
C3 0.623 -2.221 -2.391
N4 -0.235 -3.365 -1.956
O5 0.318 -4.272 -1.353
O6 -1.420 -3.318 -2.236
O7 0.421 -1.294 -0.259
C8 0.843 -1.191 1.016
O9 1.974 -1.387 1.369
C10 -0.298 -0.779 1.918
C11 -0.749 0.625 1.604
C12 -0.130 1.711 2.222
C13 -0.512 3.010 1.918
C14 -1.523 3.230 0.983
C15 -1.926 4.570 0.665
N16 -2.252 5.650 0.408
C17 -2.148 2.149 0.357
C18 -1.757 0.856 0.669
H19 1.639 0.298 -2.029
H20 2.816 -0.130 -0.773
H21 2.980 -0.801 -2.397
H22 2.024 -2.475 -0.787
H23 -0.048 -1.476 -2.805
H24 1.288 -2.610 -3.158
H25 0.057 -0.853 2.942
H26 -1.120 -1.478 1.771
H27 0.654 1.538 2.947
H28 -0.034 3.851 2.399
H29 -2.932 2.329 -0.364
H30 -2.236 0.018 0.181

[N-]=[N+]=NCOC(F)(F)F:

Angles: N1–N2–N3 173°, N2–N3–C4 113°, N3–C4–O5 113°, C4–O5–C6 116°, O5–C6–F7 113°, O5–C6–F8 108°, O5–C6–F9 112°, F7–C6–F8 109°, F7–C6–F9 107°, F8–C6–F9 108°

atom x y z
N1 1.914 -2.436 0.928
N2 1.021 -1.988 0.400
N3 0.079 -1.584 -0.301
C4 -0.701 -0.543 0.338
O5 0.047 0.657 0.552
C6 0.054 1.532 -0.471
F7 0.546 1.012 -1.594
F8 0.799 2.562 -0.120
F9 -1.175 1.975 -0.756
H10 -1.032 -0.837 1.330
H11 -1.551 -0.352 -0.307